Proton affinities (calculated, gas phase, 298.15 K, ±0.5 kcal/mol):

CSCC(C)=O

ion formed     atom  proton affinity (kcal/mol)
C[SH+]CC(C)=O  S     201.4
CSCC(C)=[OH+]  O     201.1

C[Si](C)(C)CC(=O)CCC(=O)O

ion formed                     atom  proton affinity (kcal/mol)
C[Si](C)(C)CC(=[OH+])CCC(=O)O  O     217.4

C[Si](C)(C)CC(=O)CCO

ion formed                atom  proton affinity (kcal/mol)
C[Si](C)(C)CC(=[OH+])CCO  O     216.9

C[Si](C)(C)CC(=O)Cc1cccs1

ion formed                     atom  proton affinity (kcal/mol)
C[Si](C)(C)CC(=[OH+])Cc1cccs1  O     215.6